Computed reaction enthalpies from bond strengths (isolated molecules, 298.15 K, bond dissociation enthalpies in kJ/mol, machine-learned potential, ±2 kJ/mol):

O=C(O)CC(=O)OCCl + [H][H] -> COC(=O)CC(=O)O + Cl: ΔH -71 kJ/mol
  broken: C-Cl in O=C(O)CC(=O)OCCl 346, H-H in [H][H] 435
  formed: C-H in COC(=O)CC(=O)O 421, Cl-H in Cl 431

C#CCC(=O)CCc1ccccc1 + Br -> C#CCC(=O)CBr + Cc1ccccc1: ΔH 31 kJ/mol
  broken: C-C in C#CCC(=O)CCc1ccccc1 301, Br-H in Br 365
  formed: C-Br in C#CCC(=O)CBr 260, C-H in Cc1ccccc1 375

C#CC(N)C(=O)OCCN + [H][H] -> CN + C#CC(N)C(=O)OC: ΔH -20 kJ/mol
  broken: C-C in C#CC(N)C(=O)OCCN 351, H-H in [H][H] 435
  formed: C-H in CN 388, C-H in C#CC(N)C(=O)OC 418

C#Cc1csc(Cl)n1 + N -> Nc1csc(Cl)n1 + C#C: ΔH 29 kJ/mol
  broken: C-C in C#Cc1csc(Cl)n1 587, N-H in N 449
  formed: C-N in Nc1csc(Cl)n1 450, C-H in C#C 557

COC(=O)c1cccc(NC(=O)CO)c1 + S -> COC(=O)S + O=C(CO)Nc1ccccc1: ΔH 29 kJ/mol
  broken: C-C in COC(=O)c1cccc(NC(=O)CO)c1 452, S-H in S 380
  formed: C-S in COC(=O)S 332, C-H in O=C(CO)Nc1ccccc1 471